Calculated enthalpies of isomers of C13H13NO (isolated molecules, 298.15 K, machine-learned potential, ±0.03 eV)

isomer: ΔH relative to the lowest isomer listed (eV)
C=C(C)C/C(O)=C/c1ccc(C#N)cc1: 0.000
N#Cc1ccc(C/C(O)=C/C2CC2)cc1: 0.538
CC#CC[C@](O)(C#N)c1ccc(C)cc1: 0.910
C#CCC[C@](O)(C#N)Cc1ccccc1: 1.048